Bond lengths and angles of C=CC[C@H]1CCN1, computed (gas phase, atoms numbered as in the SMILES, hydrogens last)

| bond | length (Å) |
| --- | --- |
| C1=C2 | 1.332 |
| C2-C3 | 1.496 |
| C3-C4 | 1.516 |
| C4-C5 | 1.540 |
| C5-C6 | 1.538 |
| C6-N7 | 1.482 |
| N7-C4 | 1.485 |

| angle | value (degrees) |
| --- | --- |
| C1-C2-C3 | 124.7 |
| C2-C3-C4 | 111.7 |
| C3-C4-C5 | 119.1 |
| C3-C4-N7 | 114.8 |
| C5-C4-N7 | 88.5 |
| C4-C5-C6 | 86.0 |
| C5-C6-N7 | 88.6 |
| C6-N7-C4 | 90.1 |